**Electron affinities of radicals (computed, gas phase, 298.15 K, ±0.5 kcal/mol)**

{"radical": "[NH]C1CCC(N)C1", "anion": "[NH-]C1CCC(N)C1", "electron_affinity_kcal_per_mol": 19.8}
{"radical": "N#C[C]1CCC(c2ccccc2)C1", "anion": "N#C[C-]1CCC(c2ccccc2)C1", "electron_affinity_kcal_per_mol": 30.1}
{"radical": "NC(=O)[C]1CCC(O)C1", "anion": "NC(=O)[C-]1CCC(O)C1", "electron_affinity_kcal_per_mol": 34.3}
{"radical": "NC(=O)[C]1CCC(Cl)C1", "anion": "NC(=O)[C-]1CCC(Cl)C1", "electron_affinity_kcal_per_mol": 35.6}
{"radical": "N#C[C]1CCC(C#N)C1", "anion": "N#C[C-]1CCC(C#N)C1", "electron_affinity_kcal_per_mol": 38.6}
{"radical": "NC(=O)[C]1CCC([N+](=O)[O-])C1", "anion": "NC(=O)[C-]1CCC([N+](=O)[O-])C1", "electron_affinity_kcal_per_mol": 40.9}
{"radical": "NC(=O)[C]1CCC(C(N)=O)C1", "anion": "NC(=O)[C-]1CCC(C(N)=O)C1", "electron_affinity_kcal_per_mol": 41.9}
{"radical": "FC1CCC([S])C1", "anion": "FC1CCC([S-])C1", "electron_affinity_kcal_per_mol": 53.3}
{"radical": "NC(=O)C1CCC([O])C1", "anion": "NC(=O)C1CCC([O-])C1", "electron_affinity_kcal_per_mol": 67.6}
{"radical": "[NH]C(=O)C1CCC(Cl)C1", "anion": "[NH-]C(=O)C1CCC(Cl)C1", "electron_affinity_kcal_per_mol": 71.8}
{"radical": "[NH]C(=O)C1CCC([N+](=O)[O-])C1", "anion": "[NH-]C(=O)C1CCC([N+](=O)[O-])C1", "electron_affinity_kcal_per_mol": 76.7}
{"radical": "[NH]C(=O)C1CCC(O)C1", "anion": "[NH-]C(=O)C1CCC(O)C1", "electron_affinity_kcal_per_mol": 77.7}
{"radical": "[NH]C(=O)C1CCC(C(N)=O)C1", "anion": "[NH-]C(=O)C1CCC(C(N)=O)C1", "electron_affinity_kcal_per_mol": 81.1}